Tautomeric equilibria (computed, isolated molecules, 298.15 K, ±1.7 to 4 kJ/mol):

| tautomer A | tautomer B | ΔH (A to B) (kJ/mol) | ΔG (A to B) (kJ/mol) | B at equilibrium (%) |
| --- | --- | --- | --- | --- |
| CN(C)C1=C(N(C)C(F)C#N)NC=NC1=Cc1nnno1 | CN(C)c1c(Cc2nnno2)ncnc1N(C)C(F)C#N | -74 | -72 | >99 |
| CN(C)c1c(C=C2N=NNO2)ncnc1N(C)C(F)C#N | CN(C)c1c(Cc2nnno2)ncnc1N(C)C(F)C#N | -136 | -135 | >99 |
| CN(C)C1=C(N(C)C(F)C#N)N=CNC1=Cc1nnno1 | CN(C)c1c(Cc2nnno2)ncnc1N(C)C(F)C#N | -13 | -12 | >99 |
| CN(C)c1c(C=C2NN=NO2)ncnc1N(C)C(F)C#N | CN(C)c1c(Cc2nnno2)ncnc1N(C)C(F)C#N | -42 | -41 | >99 |
| CN(C)C1=CNCC1=O | CN(C)c1c[nH]cc1O | 1 | -1 | 59 |
| CN(C)C1C=NCC1=O | CN(C)c1c[nH]cc1O | -25 | -25 | >99 |
| CN(C)C1C=NC=C1O | CN(C)c1c[nH]cc1O | -63 | -64 | >99 |
| CN(C)C1=C(O)CN=C1 | CN(C)c1c[nH]cc1O | -33 | -32 | >99 |
| CN(C)c1cc(C(=N)O)cc(N)c1F | CN(C)c1cc(C(N)=O)cc(N)c1F | -57 | -57 | >99 |